Conformers, computed (isolated molecules, atoms numbered as in the SMILES, hydrogens last, ±0.4 kJ/mol)

**CC(C)(C)CC(C)(C)[C@H]1C[C@]1(Br)CCOC(F)(F)F**

conformer	shape	energy above the lowest (kJ/mol)
1	C1-C2-C5-C6 -51°; C2-C5-C6-C7 -162°; C5-C6-C9-C10 96°; C10-C11-C13-C14 -154°; C11-C13-C14-O15 65°	0.00
2	C1-C2-C5-C6 -169°; C2-C5-C6-C7 -169°; C5-C6-C9-C10 106°; C10-C11-C13-C14 -155°; C11-C13-C14-O15 58°	1.68
3	C1-C2-C5-C6 50°; C2-C5-C6-C7 47°; C5-C6-C9-C10 -145°; C10-C11-C13-C14 -149°; C11-C13-C14-O15 176°	4.53
4	C1-C2-C5-C6 -167°; C2-C5-C6-C7 -48°; C5-C6-C9-C10 100°; C10-C11-C13-C14 -156°; C11-C13-C14-O15 57°	5.90
5	C1-C2-C5-C6 47°; C2-C5-C6-C7 159°; C5-C6-C9-C10 -148°; C10-C11-C13-C14 -161°; C11-C13-C14-O15 164°	7.78

**O=C1NC(=O)[C@H](O)N1**

conformer	shape	energy above the lowest (kJ/mol)
1	C4-C6-O7-H11 59°	0.00
2	C4-C6-O7-H11 -54°	2.27

**N#CCCC(=O)/C=C/[SiH3]**

conformer	shape	energy above the lowest (kJ/mol)
1	C2-C3-C4-C5 180°; C3-C4-C5-O6 0°; C4-C5-C7-C8 0°	0.00
2	C2-C3-C4-C5 179°; C3-C4-C5-O6 0°; C4-C5-C7-C8 180°	0.89
3	C2-C3-C4-C5 71°; C3-C4-C5-O6 9°; C4-C5-C7-C8 -2°	4.23
4	C2-C3-C4-C5 -72°; C3-C4-C5-O6 -10°; C4-C5-C7-C8 179°	4.70

**CN(/C=C/[SiH3])CCCO**

conformer	shape	energy above the lowest (kJ/mol)
1	C1-N2-C3-C4 10°; C1-N2-C6-C7 -73°; N2-C6-C7-C8 -59°; C6-C7-C8-O9 72°; C7-C8-O9-H24 -54°	0.00
2	C1-N2-C3-C4 -2°; C1-N2-C6-C7 -92°; N2-C6-C7-C8 59°; C6-C7-C8-O9 58°; C7-C8-O9-H24 175°	2.62
3	C1-N2-C3-C4 -165°; C1-N2-C6-C7 -117°; N2-C6-C7-C8 59°; C6-C7-C8-O9 58°; C7-C8-O9-H24 174°	3.43
4	C1-N2-C3-C4 -7°; C1-N2-C6-C7 -71°; N2-C6-C7-C8 179°; C6-C7-C8-O9 -63°; C7-C8-O9-H24 180°	3.56
5	C1-N2-C3-C4 7°; C1-N2-C6-C7 68°; N2-C6-C7-C8 177°; C6-C7-C8-O9 -61°; C7-C8-O9-H24 -68°	4.91